Conformers, computed (gas phase, atoms numbered as in the SMILES, hydrogens last, ±0.1 kcal/mol)

CO[C@H](C)Oc1cscc1/C=N/[C@H]1CC[C@H]2CNC[C@H]2C1:

conformer: shape, relative energy (kcal/mol)
1: C1-O2-C3-C4 -174°; O2-C3-O5-C6 -161°; C3-O5-C6-C7 68°; C9-C10-C11-N12 -8°; C11-N12-C13-C14 118°; N12 on C13 equatorial; C17 on C16 axial; C19 on C20 equatorial, 0.00
2: C1-O2-C3-C4 -139°; O2-C3-O5-C6 -64°; C3-O5-C6-C7 -91°; C9-C10-C11-N12 21°; C11-N12-C13-C14 138°; N12 on C13 equatorial; C17 on C16 axial; C19 on C20 equatorial, 0.03
3: C1-O2-C3-C4 59°; O2-C3-O5-C6 -68°; C3-O5-C6-C7 12°; C9-C10-C11-N12 -1°; C11-N12-C13-C14 117°, 0.24
4: C1-O2-C3-C4 -173°; O2-C3-O5-C6 -155°; C3-O5-C6-C7 -7°; C9-C10-C11-N12 2°; C11-N12-C13-C14 128°, 0.59
5: C1-O2-C3-C4 -173°; O2-C3-O5-C6 -157°; C3-O5-C6-C7 -5°; C9-C10-C11-N12 -2°; C11-N12-C13-C14 116°, 0.82

CO[C@H](C)Oc1nsnc1[C@H](C)N1C[C@H]2[C@H]3CCCC[C@@H]3[C@H]2S1:

1: C1-O2-C3-C4 -172°; O2-C3-O5-C6 -160°; C3-O5-C6-N7 2°; N9-C10-C11-C12 44°; C10-C11-N13-C14 -55°; C15 on C16 equatorial; C22 on C21 equatorial, 0.00
2: C1-O2-C3-C4 54°; O2-C3-O5-C6 -70°; C3-O5-C6-N7 -27°; N9-C10-C11-C12 -122°; C10-C11-N13-C14 -54°; C15 on C16 equatorial; C22 on C21 equatorial, 0.51
3: C1-O2-C3-C4 53°; O2-C3-O5-C6 -72°; C3-O5-C6-N7 -30°; N9-C10-C11-C12 -121°; C10-C11-N13-C14 -52°; C15 on C16 equatorial; C22 on C21 equatorial, 0.54
4: C1-O2-C3-C4 -173°; O2-C3-O5-C6 -107°; C3-O5-C6-N7 3°; N9-C10-C11-C12 44°; C10-C11-N13-C14 -56°; C15 on C16 equatorial; C22 on C21 equatorial, 0.59
5: C1-O2-C3-C4 58°; O2-C3-O5-C6 -151°; C3-O5-C6-N7 1°; N9-C10-C11-C12 -117°; C10-C11-N13-C14 -53°; C15 on C16 equatorial; C22 on C21 equatorial, 2.67

CO[C@H](C)Oc1nsnc1[C@H](C)N1C[C@H]2[C@@H]3CCCC[C@@H]3[C@H]2S1:

1: C1-O2-C3-C4 -176°; O2-C3-O5-C6 -156°; C3-O5-C6-N7 -13°; N9-C10-C11-C12 -128°; C10-C11-N13-C14 -67°, 0.00
2: C1-O2-C3-C4 -173°; O2-C3-O5-C6 -113°; C3-O5-C6-N7 10°; N9-C10-C11-C12 43°; C10-C11-N13-C14 61°, 0.40
3: C1-O2-C3-C4 -176°; O2-C3-O5-C6 -150°; C3-O5-C6-N7 -18°; N9-C10-C11-C12 -121°; C10-C11-N13-C14 -57°, 0.62
4: C1-O2-C3-C4 -172°; O2-C3-O5-C6 -102°; C3-O5-C6-N7 -5°; N9-C10-C11-C12 -113°; C10-C11-N13-C14 -61°, 0.64
5: C1-O2-C3-C4 -172°; O2-C3-O5-C6 -158°; C3-O5-C6-N7 -2°; N9-C10-C11-C12 42°; C10-C11-N13-C14 -59°, 0.84

CO[C@H](C)S[C@H](c1nnsn1)[Si](C)(C)CC(=O)Nc1ccccc1:

1: C1-O2-C3-C4 -168°; O2-C3-S5-C6 69°; C3-S5-C6-C7 -55°; S5-C6-C7-N8 -59°; S5-C6-Si12-C13 -180°, 0.00
2: C1-O2-C3-C4 -167°; O2-C3-S5-C6 69°; C3-S5-C6-C7 -55°; S5-C6-C7-N8 -59°; S5-C6-Si12-C13 56°, 0.03
3: C1-O2-C3-C4 -174°; O2-C3-S5-C6 -101°; C3-S5-C6-C7 -78°; S5-C6-C7-N8 -95°; S5-C6-Si12-C13 45°; hydrogen bond N18-H···N8 2.20 Å, 3.93
4: C1-O2-C3-C4 58°; O2-C3-S5-C6 -73°; C3-S5-C6-C7 42°; S5-C6-C7-N8 -98°; S5-C6-Si12-C13 57°, 4.52
5: C1-O2-C3-C4 59°; O2-C3-S5-C6 -72°; C3-S5-C6-C7 41°; S5-C6-C7-N8 -99°; S5-C6-Si12-C13 -69°, 5.54

CO[C@H](C)S[C@@H](c1nnsn1)[Si](C)(C)CC(=O)Nc1ccccc1:

1: C1-O2-C3-C4 -167°; O2-C3-S5-C6 55°; C3-S5-C6-C7 87°; S5-C6-C7-N8 -148°; S5-C6-Si12-C13 59°; hydrogen bond N18-H···N8 2.11 Å, 0.00
2: C1-O2-C3-C4 -167°; O2-C3-S5-C6 -126°; C3-S5-C6-C7 67°; S5-C6-C7-N8 -97°; S5-C6-Si12-C13 63°, 3.67
3: C1-O2-C3-C4 -164°; O2-C3-S5-C6 -144°; C3-S5-C6-C7 85°; S5-C6-C7-N8 -86°; S5-C6-Si12-C13 -48°, 4.00
4: C1-O2-C3-C4 -164°; O2-C3-S5-C6 62°; C3-S5-C6-C7 87°; S5-C6-C7-N8 -132°; S5-C6-Si12-C13 -49°, 4.37
5: C1-O2-C3-C4 -84°; O2-C3-S5-C6 -72°; C3-S5-C6-C7 59°; S5-C6-C7-N8 -108°; S5-C6-Si12-C13 -177°, 5.75

CO[C@H](C)S[C@@H]1[C@H](/C=N/c2cnc(C)c(Cl)c2)CCC[C@@H]1SC:

1: C1-O2-C3-C4 -162°; O2-C3-S5-C6 84°; C3-S5-C6-C7 -105°; C6-C7-C8-N9 116°; C8-N9-C10-C11 -138°; S5 on C6 axial; C8 on C7 equatorial; S22 on C21 equatorial, 0.00
2: C1-O2-C3-C4 -159°; O2-C3-S5-C6 72°; C3-S5-C6-C7 -112°; C6-C7-C8-N9 90°; C8-N9-C10-C11 -50°; S5 on C6 axial; C8 on C7 equatorial; S22 on C21 equatorial, 0.19
3: C1-O2-C3-C4 -165°; O2-C3-S5-C6 81°; C3-S5-C6-C7 -104°; C6-C7-C8-N9 -128°; C8-N9-C10-C11 -35°; S5 on C6 axial; C8 on C7 equatorial; S22 on C21 equatorial, 1.36
4: C1-O2-C3-C4 -166°; O2-C3-S5-C6 -163°; C3-S5-C6-C7 -132°; C6-C7-C8-N9 75°; C8-N9-C10-C11 40°; S5 on C6 axial; C8 on C7 equatorial; S22 on C21 equatorial, 1.86
5: C1-O2-C3-C4 -75°; O2-C3-S5-C6 -65°; C3-S5-C6-C7 -143°; C6-C7-C8-N9 -138°; C8-N9-C10-C11 -42°; S5 on C6 equatorial; C8 on C7 axial; S22 on C21 axial, 2.95